Conformers, calculated (gas phase, atoms numbered as in the SMILES, hydrogens last, ±0.1 kcal/mol):

**CCCNS(=O)(=O)COC(C)=O**

{"conformer": "1", "shape": "C1-C2-C3-N4 64°; C2-C3-N4-S5 -158°; C3-N4-S5-O6 47°; N4-S5-C8-O9 -97°; S5-C8-O9-C10 72°; hydrogen bond N4-H···O12 2.24 Å", "delta_e_kcal_per_mol": 0.00}
{"conformer": "2", "shape": "C1-C2-C3-N4 63°; C2-C3-N4-S5 164°; C3-N4-S5-O6 179°; N4-S5-C8-O9 94°; S5-C8-O9-C10 -74°; hydrogen bond N4-H···O12 2.25 Å", "delta_e_kcal_per_mol": 0.04}
{"conformer": "3", "shape": "C1-C2-C3-N4 179°; C2-C3-N4-S5 162°; C3-N4-S5-O6 178°; N4-S5-C8-O9 92°; S5-C8-O9-C10 -75°", "delta_e_kcal_per_mol": 0.04}
{"conformer": "4", "shape": "C1-C2-C3-N4 -64°; C2-C3-N4-S5 152°; C3-N4-S5-O6 -180°; N4-S5-C8-O9 62°; S5-C8-O9-C10 102°", "delta_e_kcal_per_mol": 1.31}
{"conformer": "5", "shape": "C1-C2-C3-N4 -180°; C2-C3-N4-S5 166°; C3-N4-S5-O6 159°; N4-S5-C8-O9 144°; S5-C8-O9-C10 -87°", "delta_e_kcal_per_mol": 1.74}

**C=C[C@@H](C[C@H](C=C)C(F)F)B(O)O**

{"conformer": "1", "shape": "C1-C2-C3-C4 136°; C2-C3-C4-C5 -64°; C3-C4-C5-C6 -66°; C4-C5-C6-C7 116°; C4-C5-C8-F9 -60°", "delta_e_kcal_per_mol": 0.00}
{"conformer": "2", "shape": "C1-C2-C3-C4 133°; C2-C3-C4-C5 88°; C3-C4-C5-C6 -53°; C4-C5-C6-C7 117°; C4-C5-C8-F9 -55°", "delta_e_kcal_per_mol": 1.94}
{"conformer": "3", "shape": "C1-C2-C3-C4 125°; C2-C3-C4-C5 -166°; C3-C4-C5-C6 -60°; C4-C5-C6-C7 117°; C4-C5-C8-F9 -176°", "delta_e_kcal_per_mol": 2.12}
{"conformer": "4", "shape": "C1-C2-C3-C4 124°; C2-C3-C4-C5 -166°; C3-C4-C5-C6 -60°; C4-C5-C6-C7 116°; C4-C5-C8-F9 -175°", "delta_e_kcal_per_mol": 5.66}

**C[C@@H](c1ccnnc1)c1cnc([P@](C)CC#N)cn1**

{"conformer": "1", "shape": "C1-C2-C3-C4 79°; C1-C2-C9-C10 143°; N11-C12-P13-C14 162°; C12-P13-C15-C16 55°", "delta_e_kcal_per_mol": 0.00}
{"conformer": "2", "shape": "C1-C2-C3-C4 59°; C1-C2-C9-C10 132°; N11-C12-P13-C14 52°; C12-P13-C15-C16 -69°", "delta_e_kcal_per_mol": 0.65}
{"conformer": "3", "shape": "C1-C2-C3-C4 60°; C1-C2-C9-C10 128°; N11-C12-P13-C14 55°; C12-P13-C15-C16 167°", "delta_e_kcal_per_mol": 0.87}
{"conformer": "4", "shape": "C1-C2-C3-C4 60°; C1-C2-C9-C10 130°; N11-C12-P13-C14 -5°; C12-P13-C15-C16 51°", "delta_e_kcal_per_mol": 0.90}
{"conformer": "5", "shape": "C1-C2-C3-C4 -121°; C1-C2-C9-C10 133°; N11-C12-P13-C14 -9°; C12-P13-C15-C16 49°", "delta_e_kcal_per_mol": 1.37}